## Calculated geometry and vibrations of C#CN(c1cc(F)ccc1P(C)C)[C@@H]1C[C@@H]2CCC[C@@H]2[C@H]1OC, C19H25FNOP (gas phase, Å, at the energy minimum)

48
C#CN(c1cc(F)ccc1P(C)C)[C@@H]1C[C@@H]2CCC[C@@H]2[C@H]1OC C19H25FNOP
H 3.137 -1.805 -3.005
H -4.139 -0.306 2.061
H -3.325 3.597 0.551
H -0.342 2.342 1.309
P 1.691 0.696 -2.432
H 0.368 0.469 -4.450
C 3.317 -2.720 0.208
H -2.913 -0.280 -0.001
C 2.052 -0.705 0.004
H -2.456 1.832 -0.796
C 3.192 0.984 -3.453
C 1.613 0.665 1.885
C 2.973 -1.773 -1.936
O -0.957 -1.662 0.823
C -3.449 0.529 1.939
C -4.147 1.845 1.599
H -0.225 -0.605 -3.179
H -4.683 2.280 2.442
H -0.193 2.551 -0.439
H 4.075 -3.603 -1.590
C 3.512 -2.789 -1.160
H -2.409 3.062 1.956
H 3.995 1.352 -2.816
N 1.295 0.330 0.621
C -0.625 1.924 0.339
H -2.901 0.643 2.879
H -0.218 0.123 -0.768
H 2.135 1.308 3.996
H 3.535 0.094 -3.981
C -1.669 -2.484 1.721
C 2.257 -0.705 -1.385
F 3.831 -3.688 0.985
H -2.748 -2.316 1.651
H -0.850 -0.119 2.177
H -1.451 -3.514 1.456
C 1.871 0.988 3.020
C 2.596 -1.710 0.805
H -4.868 1.684 0.794
C -2.458 0.326 0.786
C -1.094 -0.291 1.118
H 2.441 -1.707 1.874
C 0.673 -0.220 -3.662
H 1.213 -1.055 -4.111
C -0.116 0.495 0.252
C -2.995 2.717 1.100
H 2.958 1.756 -4.185
H -1.352 -2.301 2.752
C -2.146 1.764 0.248

Frequencies (harmonic, cm-1): 23, 24, 30, 35, 57, 69, 74, 94, 103, 135, 157, 173, 178, 189, 200, 210, 222, 229, 234, 245, 290, 308, 334, 345, 358, 369, 394, 411, 425, 459, 477, 497, 514, 535, 547, 566, 578, 624, 635, 637, 670, 678, 691, 722, 732, 773, 818, 819, 829, 866, 877, 886, 889, 908, 917, 928, 934, 941, 965, 966, 988, 1013, 1027, 1034, 1052, 1076, 1094, 1106, 1119, 1134, 1138, 1156, 1179, 1183, 1198, 1203, 1206, 1212, 1240, 1252, 1262, 1273, 1293, 1298, 1306, 1309, 1317, 1324, 1327, 1331, 1333, 1348, 1351, 1359, 1375, 1396, 1426, 1443, 1463, 1468, 1477, 1477, 1482, 1493, 1495, 1500, 1503, 1512, 1516, 1520, 1624, 1645, 2181, 2970, 2998, 3025, 3025, 3030, 3031, 3038, 3038, 3044, 3057, 3058, 3085, 3094, 3097, 3104, 3112, 3115, 3118, 3120, 3130, 3138, 3178, 3212, 3217, 3468
Zero-point energy: 252.1 kcal/mol
Entropy at 298.15 K (vibrations below 60 cm^-1 counted as 60): 676.5 J/(mol K)
Rotational constants (GHz): 0.347, 0.172, 0.141